Bonds broken and formed (computed, gas phase, 298.15 K, bond dissociation enthalpies in kJ/mol, machine-learned potential, ±2 kJ/mol)

O=C(CS)OCO + CCl → CO + O=C(CS)OCCl; broken O-C in O=C(CS)OCO 421, C-Cl in CCl 350; formed O-C in CO 384, C-Cl in O=C(CS)OCCl 344; ΔH 771 - 728 = 43 kJ/mol

OC(CF)Cc1ccc(F)cc1 + Cl → Fc1ccc(CCl)cc1 + OCCF; broken C-C in OC(CF)Cc1ccc(F)cc1 314, Cl-H in Cl 431; formed C-Cl in Fc1ccc(CCl)cc1 300, C-H in OCCF 399; ΔH 745 - 699 = 46 kJ/mol

CC(=O)Nc1cc(C(N)=O)ccn1 + CCl → CNC(=O)c1ccnc(NC(C)=O)c1 + Cl; broken N-H in CC(=O)Nc1cc(C(N)=O)ccn1 471, C-Cl in CCl 350; formed N-C in CNC(=O)c1ccnc(NC(C)=O)c1 400, H-Cl in Cl 431; ΔH 821 - 831 = -10 kJ/mol

C=Cc1ccc(OC)nc1 + ClCl → C=CCl + COc1ccc(Cl)cn1; broken C-C in C=Cc1ccc(OC)nc1 494, Cl-Cl in ClCl 242; formed C-Cl in C=CCl 396, C-Cl in COc1ccc(Cl)cn1 408; ΔH 736 - 804 = -68 kJ/mol